Reaction enthalpies from bond strengths, calculated (gas phase, 298.15 K, bond dissociation enthalpies in kJ/mol, ±2 kJ/mol)

ClC1CCCCCO1 + N -> NC1CCCCCO1 + Cl
Broken: C-Cl in ClC1CCCCCO1 341.4, N-H in N 448.6
Formed: C-N in NC1CCCCCO1 365.9, Cl-H in Cl 431.1
ΔH = 790.0 - 797.0 = -7.0 kJ/mol